## Conformers (calculated, isolated molecules, atoms numbered as in the SMILES, hydrogens last, from a machine-learned potential, ±0.1 kcal/mol)

### Cc1cccc(OCCN(/C=N\O)C[C@@]23CCCC[C@@H]2CCC3)c1

{"conformer": "1", "shape": "C5-C6-O7-C8 19°; C6-O7-C8-C9 66°; O7-C8-C9-N10 64°; C8-C9-N10-C11 69°; C9-N10-C11-N12 19°", "relative_energy_kcal_per_mol": 0.00}
{"conformer": "2", "shape": "C5-C6-O7-C8 2°; C6-O7-C8-C9 76°; O7-C8-C9-N10 79°; C8-C9-N10-C11 133°; C9-N10-C11-N12 28°; C14 on C15 axial; C23 on C15 equatorial; C21 on C20 axial", "relative_energy_kcal_per_mol": 1.32}
{"conformer": "3", "shape": "C5-C6-O7-C8 167°; C6-O7-C8-C9 -89°; O7-C8-C9-N10 73°; C8-C9-N10-C11 79°; C9-N10-C11-N12 -159°; C14 on C15 axial; C23 on C15 equatorial; C21 on C20 axial", "relative_energy_kcal_per_mol": 1.35}
{"conformer": "4", "shape": "C5-C6-O7-C8 2°; C6-O7-C8-C9 -85°; O7-C8-C9-N10 -65°; C8-C9-N10-C11 146°; C9-N10-C11-N12 -78°; C14 on C15 axial; C23 on C15 equatorial; C21 on C20 axial", "relative_energy_kcal_per_mol": 2.85}
{"conformer": "5", "shape": "C5-C6-O7-C8 -166°; C6-O7-C8-C9 72°; O7-C8-C9-N10 60°; C8-C9-N10-C11 -85°; C9-N10-C11-N12 164°", "relative_energy_kcal_per_mol": 4.55}

### Cc1cccc(OCCN(/C=N\O)C[C@@]23CCCC[C@H]2CCC3)c1

{"conformer": "1", "shape": "C5-C6-O7-C8 -3°; C6-O7-C8-C9 83°; O7-C8-C9-N10 166°; C8-C9-N10-C11 69°; C9-N10-C11-N12 25°; C14 on C15 axial; C23 on C15 equatorial; C21 on C20 equatorial", "relative_energy_kcal_per_mol": 0.00}
{"conformer": "2", "shape": "C5-C6-O7-C8 -11°; C6-O7-C8-C9 -94°; O7-C8-C9-N10 66°; C8-C9-N10-C11 68°; C9-N10-C11-N12 5°; C14 on C15 axial; C23 on C15 equatorial; C21 on C20 equatorial", "relative_energy_kcal_per_mol": 0.62}
{"conformer": "3", "shape": "C5-C6-O7-C8 -178°; C6-O7-C8-C9 176°; O7-C8-C9-N10 -63°; C8-C9-N10-C11 83°; C9-N10-C11-N12 41°; C14 on C15 axial; C23 on C15 equatorial; C21 on C20 equatorial", "relative_energy_kcal_per_mol": 0.92}
{"conformer": "4", "shape": "C5-C6-O7-C8 -179°; C6-O7-C8-C9 180°; O7-C8-C9-N10 -177°; C8-C9-N10-C11 -96°; C9-N10-C11-N12 171°; C14 on C15 axial; C23 on C15 equatorial; C21 on C20 equatorial", "relative_energy_kcal_per_mol": 2.31}
{"conformer": "5", "shape": "C5-C6-O7-C8 178°; C6-O7-C8-C9 -180°; O7-C8-C9-N10 -178°; C8-C9-N10-C11 -100°; C9-N10-C11-N12 172°; C14 on C15 axial; C23 on C15 equatorial; C21 on C20 equatorial", "relative_energy_kcal_per_mol": 2.39}